# Vibrations (computed, gas phase, harmonic)

## O/N=C/c1cc[nH]n1, C4H5N3O

Harmonic vibrations (cm^-1): 106, 151, 167, 388, 409, 412, 457, 522, 661, 713, 778, 815, 879, 946, 960, 984, 1004, 1070, 1108, 1208, 1268, 1312, 1389, 1432, 1490, 1526, 1568, 1688, 3149, 3269, 3291, 3687, 3842
Zero-point energy: 61.0 kcal/mol
Entropy at 298.15 K (vibrations below 60 cm^-1 counted as 60): 345.9 J/(mol K)
Rotational constants (GHz): 8.172, 1.121, 0.986

## O/N=C\c1cc[nH]n1, C4H5N3O

Harmonic vibrations (cm^-1): 78, 205, 206, 331, 422, 545, 553, 582, 669, 722, 780, 834, 883, 920, 928, 949, 993, 1077, 1115, 1213, 1304, 1325, 1362, 1412, 1482, 1502, 1554, 1709, 3199, 3272, 3316, 3684, 3846
Zero-point energy: 61.4 kcal/mol
Entropy at 298.15 K (vibrations below 60 cm^-1 counted as 60): 341.8 J/(mol K)
Rotational constants (GHz): 5.817, 1.470, 1.173

## O/N=C/c1ccc(B(O)O)cc1, C7H8BNO3

Harmonic vibrations (cm^-1): 48, 60, 104, 110, 178, 183, 273, 327, 398, 403, 410, 422, 429, 467, 498, 553, 578, 645, 659, 733, 756, 852, 870, 883, 951, 962, 989, 990, 1006, 1007, 1042, 1124, 1130, 1202, 1239, 1290, 1309, 1341, 1392, 1396, 1435, 1452, 1555, 1599, 1659, 1679, 3120, 3173, 3188, 3196, 3208, 3842, 3882, 3886
Zero-point energy: 94.5 kcal/mol
Entropy at 298.15 K (vibrations below 60 cm^-1 counted as 60): 439.7 J/(mol K)
Rotational constants (GHz): 3.374, 0.376, 0.338